Computed tautomeric equilibria (isolated molecules, 298.15 K, machine-learned potential, ±1.7 kJ/mol):

| tautomer A | tautomer B | ΔH (A to B) (kJ/mol) | ΔG (A to B) (kJ/mol) | B at equilibrium (%) |
| --- | --- | --- | --- | --- |
| OC=CCCC1CCC1 | O=CCCCC1CCC1 | -37 | -37 | >99 |
| O=CCCCC=C(O)O | O=CCCCCC(=O)O | -90 | -92 | >99 |
| OC=CCCC=C(O)O | O=CCCCCC(=O)O | -139 | -136 | >99 |
| O=C(O)CCCC=CO | O=CCCCCC(=O)O | -21 | -24 | >99 |